Calculated proton affinities of CC(CC(F)F)C(=O)c1cccc(C(=O)Oc2cccnc2)n1 (gas phase, 298.15 K, ±0.03 eV)

ion formed,atom,proton affinity (eV)
CC(CC(F)F)C(=O)c1cccc(C(=O)Oc2ccc[nH+]c2)n1,N,9.824
CC(CC(F)F)C(=O)c1cccc(C(=O)Oc2cccnc2)[nH+]1,N,9.701
CC(CC(F)F)C(=O)c1cccc(C(=[OH+])Oc2cccnc2)n1,O,9.060
CC(CC(F)F)C(=[OH+])c1cccc(C(=O)Oc2cccnc2)n1,O,8.887
CC(CC(F)F)C(=O)c1cccc(C(=O)[OH+]c2cccnc2)n1,O,8.374